Proton affinities, computed (isolated molecules, 298.15 K, ±0.02 eV)

FC(F)C1=CC(S)C1

ion formed: atom | proton affinity (eV)
- FC(F)C1=CC([SH2+])C1: S | 8.073

O=CS

- [OH+]=CS: O | 7.950
- O=C[SH2+]: S | 7.219

O=CC1CCCOCC1

- O=CC1CCC[OH+]CC1: O | 9.116

ON=Cc1cnns1

- ON=Cc1c[nH+]ns1: N | 9.101
- ON=Cc1cn[nH+]s1: N | 8.945
- O[NH+]=Cc1cnns1: N | 8.375
- [OH2+]N=Cc1cnns1: O | 7.243

COC1OCOO1

- C[OH+]C1OCOO1: O | 8.152
- COC1OC[OH+]O1: O | 7.552

COc1csc(SC)n1

- COc1csc(SC)[nH+]1: N | 9.689
- COc1csc([SH+]C)n1: S | 8.426
- C[OH+]c1csc(SC)n1: O | 8.105